Geometry, computed (isolated molecules, Å, at the energy minimum):

37
C13H23N
H 0.180 -0.634 -1.667
H 3.235 -0.310 0.878
H 1.816 -3.192 -0.974
H -0.436 -2.967 -0.970
H 1.512 2.114 1.616
C -1.887 -0.745 -1.303
H -0.691 2.309 2.380
H 2.677 0.806 -0.372
C -2.040 0.565 -2.079
C 2.419 -0.108 0.168
C -1.115 0.400 1.406
H -1.558 2.661 -1.928
H -2.600 -0.792 -0.475
C -0.348 1.276 2.424
H 0.561 1.559 -1.386
C -0.165 0.296 0.198
H -2.092 0.814 1.168
H -0.516 0.932 3.444
N 2.255 -1.192 -0.805
H -2.327 2.006 -0.506
H -2.109 -1.589 -1.961
H -0.399 -2.419 0.688
H -1.427 0.490 -2.982
C -0.004 -2.212 -0.310
H 0.997 -0.857 1.521
C -0.214 1.599 -0.615
H 0.001 2.468 0.010
H 1.885 -2.661 0.695
H -3.071 0.706 -2.408
C 1.146 1.173 2.029
C 1.149 0.077 0.968
H 3.157 -1.469 -1.161
C -1.585 1.786 -1.276
H 1.785 0.923 2.875
C 1.547 -2.372 -0.309
C -0.452 -0.840 -0.800
H -1.282 -0.598 1.818

Structure: C1CC[C@]23CCC[C@@H]2CNCC[C@H]3C1